Conformers, computed (isolated molecules, atoms numbered as in the SMILES, hydrogens last, ±0.1 kcal/mol)

CS/C=C/[C@H]1C[C@H]1Cc1ccccc1

conformer: shape, energy above the lowest (kcal/mol)
1: C1-S2-C3-C4 -3°; C3-C4-C5-C6 147°; C6-C7-C8-C9 141°; C7-C8-C9-C10 -137°, 0.00
2: C1-S2-C3-C4 -131°; C3-C4-C5-C6 159°; C6-C7-C8-C9 142°; C7-C8-C9-C10 -119°, 0.64
3: C1-S2-C3-C4 142°; C3-C4-C5-C6 156°; C6-C7-C8-C9 156°; C7-C8-C9-C10 80°, 0.65
4: C1-S2-C3-C4 147°; C3-C4-C5-C6 19°; C6-C7-C8-C9 152°; C7-C8-C9-C10 73°, 0.85
5: C1-S2-C3-C4 149°; C3-C4-C5-C6 20°; C6-C7-C8-C9 153°; C7-C8-C9-C10 -105°, 0.86

CS/C=C/[C@H]1C[C@H]1N

1: C1-S2-C3-C4 140°; C3-C4-C5-C6 148°; C6-C7-N8-H18 154°, 0.00
2: C1-S2-C3-C4 -141°; C3-C4-C5-C6 141°; C6-C7-N8-H18 156°, 0.05
3: C1-S2-C3-C4 -179°; C3-C4-C5-C6 143°; C6-C7-N8-H18 155°, 0.70
4: C1-S2-C3-C4 138°; C3-C4-C5-C6 7°; C6-C7-N8-H18 154°, 2.16
5: C1-S2-C3-C4 173°; C3-C4-C5-C6 -123°; C6-C7-N8-H18 -77°, 3.16

CS/C=C\[C@H]1C[C@H]1N

1: C1-S2-C3-C4 153°; C3-C4-C5-C6 136°; C6-C7-N8-H18 -83°, 0.00
2: C1-S2-C3-C4 -153°; C3-C4-C5-C6 150°; C6-C7-N8-H18 -87°, 0.11
3: C1-S2-C3-C4 -162°; C3-C4-C5-C6 152°; C6-C7-N8-H18 -87°, 0.16

CS/C=C/[C@H]1C[C@@H]1Oc1ccccc1

1: C1-S2-C3-C4 144°; C3-C4-C5-C6 157°; C6-C7-O8-C9 -148°; C7-O8-C9-C10 0°, 0.00
2: C1-S2-C3-C4 -142°; C3-C4-C5-C6 150°; C6-C7-O8-C9 -150°; C7-O8-C9-C10 3°, 0.01
3: C1-S2-C3-C4 -137°; C3-C4-C5-C6 152°; C6-C7-O8-C9 -149°; C7-O8-C9-C10 2°, 0.03
4: C1-S2-C3-C4 149°; C3-C4-C5-C6 27°; C6-C7-O8-C9 82°; C7-O8-C9-C10 1°, 1.50
5: C1-S2-C3-C4 -147°; C3-C4-C5-C6 -88°; C6-C7-O8-C9 -151°; C7-O8-C9-C10 -174°, 1.54

CS/C=C\[C@H]1C[C@H]1Oc1ccccc1

1: C1-S2-C3-C4 -158°; C3-C4-C5-C6 165°; C6-C7-O8-C9 151°; C7-O8-C9-C10 -5°, 0.00
2: C1-S2-C3-C4 -166°; C3-C4-C5-C6 165°; C6-C7-O8-C9 152°; C7-O8-C9-C10 175°, 0.02
3: C1-S2-C3-C4 147°; C3-C4-C5-C6 173°; C6-C7-O8-C9 150°; C7-O8-C9-C10 178°, 0.05
4: C1-S2-C3-C4 -175°; C3-C4-C5-C6 165°; C6-C7-O8-C9 151°; C7-O8-C9-C10 -5°, 0.08
5: C1-S2-C3-C4 164°; C3-C4-C5-C6 169°; C6-C7-O8-C9 152°; C7-O8-C9-C10 174°, 0.14

CS/C=C\[C@H]1C[C@@H]1Oc1ccccc1

1: C1-S2-C3-C4 -156°; C3-C4-C5-C6 166°; C6-C7-O8-C9 -147°; C7-O8-C9-C10 3°, 0.00
2: C1-S2-C3-C4 -158°; C3-C4-C5-C6 165°; C6-C7-O8-C9 -149°; C7-O8-C9-C10 -175°, 0.02
3: C1-S2-C3-C4 149°; C3-C4-C5-C6 155°; C6-C7-O8-C9 -148°; C7-O8-C9-C10 4°, 0.54